Computed reaction enthalpies from bond strengths (isolated molecules, 298.15 K, bond dissociation enthalpies in kJ/mol, from a machine-learned potential, ±2 kJ/mol)

CC(C)N1CCN(Br)CC1 + methane (C) → ethane (CC) + CCN1CCN(Br)CC1
Broken: C-C in CC(C)N1CCN(Br)CC1 340, C-H in methane (C) 438
Formed: C-C in ethane (CC) 377, C-H in CCN1CCN(Br)CC1 387
ΔH = 778 - 764 = 14 kJ/mol